Isomers, calculated (isolated molecules, 298.15 K)

C8H17N4O2PS (±0.011 eV)

isomer	relative enthalpy (eV)
Cc1[nH]nnc1[P@](C)C[C@@H](C)CS(N)(=O)=O	0.000
Cc1[nH]nnc1[P@](C)C[C@H](C)CS(N)(=O)=O	0.034

C20H23NO2 (±0.014 eV)

isomer	relative enthalpy (eV)
C(#C[C@H](Oc1ccc[nH]1)c1ccccc1)[C@H]1CCCCCCO1	0.000
C(#C[C@H](Oc1ccc[nH]1)c1ccccc1)[C@@H]1CCCCCCO1	0.052

C14H20OSi (±0.03 eV)

isomer	relative enthalpy (eV)
Cc1ccc(CC(=O)/C=C/[Si](C)(C)C)cc1	0.000
C[Si](C)(C)/C=C/C(=O)CCc1ccccc1	0.074
Cc1ccc([C@H](C=O)/C=C/[Si](C)(C)C)cc1	0.294
COc1ccc(/C=C/C=C/[Si](C)(C)C)cc1	0.798

C4H8BrNSi (±0.014 eV)

isomer	relative enthalpy (eV)
N#CC[C@H](Br)C[SiH3]	0.000
N#CCC[C@H]([SiH3])Br	0.009

C13H18O (±0.03 eV)

isomer	relative enthalpy (eV)
CCc1cccc(C(=O)CC(C)C)c1	0.000
CC(=O)CC(C)(C)Cc1ccccc1	0.022
Cc1ccc([C@H](C=O)CC(C)C)cc1	0.279
CC(C)(C)C/C(O)=C/c1ccccc1	0.394
O[C@H](Cc1ccccc1)CC1CCC1	1.060
CC(C)(C)[C@H]1O[C@@H]1Cc1ccccc1	1.077
COC[C@H](c1ccccc1)C1CCC1	1.601
CC(C)(C)/C=C(\c1ccco1)C1CC1	2.230

C7H13NS (±0.008 eV)

isomer	relative enthalpy (eV)
C1C[C@H]2CS[C@H]2CCN1	0.000
C1C[C@H]2CS[C@@H]2CCN1	0.016

C8H10BNO2 (±0.01 eV)

isomer	relative enthalpy (eV)
OB(O)C/N=C/c1ccccc1	0.000
OB(O)C/N=C\c1ccccc1	0.252

C10H19NO2S (±0.01 eV)

isomer	relative enthalpy (eV)
OCCON[C@]1(S)CC[C@H]2CCC[C@H]21	0.000
OCCON[C@]1(S)CC[C@@H]2CCC[C@@H]21	0.046
OCCON[C@]1(S)CC[C@@H]2CCC[C@H]21	0.333
OCCON[C@]1(S)CC[C@H]2CCC[C@@H]21	0.362